# Bond dissociation enthalpy by substituent (computed, isolated molecules, 298.15 K, machine-learned potential, ±0.5 kcal/mol)

substituent: molecule; product; bond dissociation enthalpy (kcal/mol)
- aminomethyl: CCc1cnccc1CN; CCc1[c]nccc1CN + [H]; 106.8
- amino: CCc1cnccc1N; CCc1[c]nccc1N + [H]; 106.7
- acetoxy: CCc1cnccc1OC(C)=O; CCc1[c]nccc1OC(C)=O + [H]; 107.3
- nitro: CCc1cnccc1[N+](=O)[O-]; CCc1[c]nccc1[N+](=O)[O-] + [H]; 107.6
- bromo: CCc1cnccc1Br; CCc1[c]nccc1Br + [H]; 107.0
- acetamido: CCc1cnccc1NC(C)=O; CCc1[c]nccc1NC(C)=O + [H]; 106.8
- methoxycarbonyl: CCc1cnccc1C(=O)OC; CCc1[c]nccc1C(=O)OC + [H]; 107.3
- methylsulfonyl: CCc1cnccc1S(C)(=O)=O; CCc1[c]nccc1S(C)(=O)=O + [H]; 107.2
- ethyl: CCc1ccncc1CC; CCc1[c]nccc1CC + [H]; 106.7
- mercapto: CCc1cnccc1S; CCc1[c]nccc1S + [H]; 107.0
- acetyl: CCc1cnccc1C(C)=O; CCc1[c]nccc1C(C)=O + [H]; 107.2
- hydroxy: CCc1cnccc1O; CCc1[c]nccc1O + [H]; 107.2
- fluoro: CCc1cnccc1F; CCc1[c]nccc1F + [H]; 107.5
- benzyl: CCc1cnccc1Cc1ccccc1; CCc1[c]nccc1Cc1ccccc1 + [H]; 106.8
- methylthio: CCc1cnccc1SC; CCc1[c]nccc1SC + [H]; 107.1
- formyl: CCc1cnccc1C=O; CCc1[c]nccc1C=O + [H]; 107.6
- trifluoromethyl: CCc1cnccc1C(F)(F)F; CCc1[c]nccc1C(F)(F)F + [H]; 107.4
- tert-butyl: CCc1cnccc1C(C)(C)C; CCc1[c]nccc1C(C)(C)C + [H]; 106.4
- carboxy: CCc1cnccc1C(=O)O; CCc1[c]nccc1C(=O)O + [H]; 107.4
- methoxy: CCc1cnccc1OC; CCc1[c]nccc1OC + [H]; 107.5
- isopropyl: CCc1cnccc1C(C)C; CCc1[c]nccc1C(C)C + [H]; 106.7
- cyclopropyl: CCc1cnccc1C1CC1; CCc1[c]nccc1C1CC1 + [H]; 106.8
- methyl: CCc1cnccc1C; CCc1[c]nccc1C + [H]; 106.7
- phenyl: CCc1cnccc1-c1ccccc1; CCc1[c]nccc1-c1ccccc1 + [H]; 106.9
- chloro: CCc1cnccc1Cl; CCc1[c]nccc1Cl + [H]; 107.2
- cyano: CCc1cnccc1C#N; CCc1[c]nccc1C#N + [H]; 107.6
- hydroxymethyl: CCc1cnccc1CO; CCc1[c]nccc1CO + [H]; 106.9
- carbamoyl: CCc1cnccc1C(N)=O; CCc1[c]nccc1C(N)=O + [H]; 107.3
- H: CCc1cccnc1; CCc1[c]nccc1 + [H]; 106.8
- vinyl: C=Cc1ccncc1CC; C=Cc1ccn[c]c1CC + [H]; 107.0
- ethynyl: C#Cc1ccncc1CC; C#Cc1ccn[c]c1CC + [H]; 107.2
- dimethylamino: CCc1cnccc1N(C)C; CCc1[c]nccc1N(C)C + [H]; 106.0

- ethynyl: C#Cc1nc2ccc(O)cc2[nH]1; C#CC1=Nc2ccc(O)cc2[N]1 + [H]; 94.6
- chloro: Oc1ccc2nc(Cl)[nH]c2c1; Oc1ccc2c(c1)[N]C(Cl)=N2 + [H]; 92.6
- acetyl: CC(=O)c1nc2ccc(O)cc2[nH]1; CC(=O)C1=Nc2ccc(O)cc2[N]1 + [H]; 101.3
- benzyl: Oc1ccc2nc(Cc3ccccc3)[nH]c2c1; Oc1ccc2c(c1)[N]C(Cc1ccccc1)=N2 + [H]; 94.6
- H: Oc1ccc2nc[nH]c2c1; Oc1ccc2c(c1)[N]C=N2 + [H]; 95.2
- methylsulfonyl: CS(=O)(=O)c1nc2ccc(O)cc2[nH]1; CS(=O)(=O)C1=Nc2ccc(O)cc2[N]1 + [H]; 98.8
- methoxy: COc1nc2ccc(O)cc2[nH]1; COC1=Nc2ccc(O)cc2[N]1 + [H]; 89.4
- bromo: Oc1ccc2nc(Br)[nH]c2c1; Oc1ccc2c(c1)[N]C(Br)=N2 + [H]; 93.1
- ethyl: CCc1nc2ccc(O)cc2[nH]1; CCC1=Nc2ccc(O)cc2[N]1 + [H]; 93.3
- acetoxy: CC(=O)Oc1nc2ccc(O)cc2[nH]1; CC(=O)OC1=Nc2ccc(O)cc2[N]1 + [H]; 94.1
- cyclopropyl: Oc1ccc2nc(C3CC3)[nH]c2c1; Oc1ccc2c(c1)[N]C(C1CC1)=N2 + [H]; 91.3
- phenyl: Oc1ccc2nc(-c3ccccc3)[nH]c2c1; Oc1ccc2c(c1)[N]C(c1ccccc1)=N2 + [H]; 91.1
- formyl: O=Cc1nc2ccc(O)cc2[nH]1; O=CC1=Nc2ccc(O)cc2[N]1 + [H]; 100.3
- carbamoyl: NC(=O)c1nc2ccc(O)cc2[nH]1; NC(=O)C1=Nc2ccc(O)cc2[N]1 + [H]; 101.6
- trifluoromethyl: Oc1ccc2nc(C(F)(F)F)[nH]c2c1; Oc1ccc2c(c1)[N]C(C(F)(F)F)=N2 + [H]; 95.4
- hydroxy: Oc1ccc2nc(O)[nH]c2c1; OC1=Nc2ccc(O)cc2[N]1 + [H]; 89.6
- nitro: O=[N+]([O-])c1nc2ccc(O)cc2[nH]1; O=[N+]([O-])C1=Nc2ccc(O)cc2[N]1 + [H]; 98.2
- aminomethyl: NCc1nc2ccc(O)cc2[nH]1; NCC1=Nc2ccc(O)cc2[N]1 + [H]; 95.2
- carboxy: O=C(O)c1nc2ccc(O)cc2[nH]1; O=C(O)C1=Nc2ccc(O)cc2[N]1 + [H]; 101.1
- vinyl: C=Cc1nc2ccc(O)cc2[nH]1; C=CC1=Nc2ccc(O)cc2[N]1 + [H]; 91.9
- fluoro: Oc1ccc2nc(F)[nH]c2c1; Oc1ccc2c(c1)[N]C(F)=N2 + [H]; 90.2
- methylthio: CSc1nc2ccc(O)cc2[nH]1; CSC1=Nc2ccc(O)cc2[N]1 + [H]; 89.9
- isopropyl: CC(C)c1nc2ccc(O)cc2[nH]1; CC(C)C1=Nc2ccc(O)cc2[N]1 + [H]; 93.3
- amino: Nc1nc2ccc(O)cc2[nH]1; NC1=Nc2ccc(O)cc2[N]1 + [H]; 83.4
- methyl: Cc1nc2ccc(O)cc2[nH]1; CC1=Nc2ccc(O)cc2[N]1 + [H]; 93.6
- hydroxymethyl: OCc1nc2ccc(O)cc2[nH]1; OCC1=Nc2ccc(O)cc2[N]1 + [H]; 94.2
- mercapto: Oc1ccc2nc(S)[nH]c2c1; Oc1ccc2c(c1)[N]C(S)=N2 + [H]; 89.4
- methoxycarbonyl: COC(=O)c1nc2ccc(O)cc2[nH]1; COC(=O)C1=Nc2ccc(O)cc2[N]1 + [H]; 100.3
- tert-butyl: CC(C)(C)c1nc2ccc(O)cc2[nH]1; CC(C)(C)C1=Nc2ccc(O)cc2[N]1 + [H]; 93.1
- dimethylamino: CN(C)c1nc2ccc(O)cc2[nH]1; CN(C)C1=Nc2ccc(O)cc2[N]1 + [H]; 80.0
- acetamido: CC(=O)Nc1nc2ccc(O)cc2[nH]1; CC(=O)NC1=Nc2ccc(O)cc2[N]1 + [H]; 91.5
- cyano: N#Cc1nc2ccc(O)cc2[nH]1; N#CC1=Nc2ccc(O)cc2[N]1 + [H]; 95.0

- acetoxy: CC(=O)Oc1cccc(O)n1; CC(=O)Oc1cc[c]c(O)n1 + [H]; 116.0
- hydroxy: Oc1cccc(O)n1; Oc1[c]ccc(O)n1 + [H]; 116.5
- ethyl: CCc1cccc(O)n1; CCc1cc[c]c(O)n1 + [H]; 115.1
- vinyl: C=Cc1cccc(O)n1; C=Cc1cc[c]c(O)n1 + [H]; 115.2
- cyano: N#Cc1cccc(O)n1; N#Cc1cc[c]c(O)n1 + [H]; 115.5
- methoxycarbonyl: COC(=O)c1cccc(O)n1; COC(=O)c1cc[c]c(O)n1 + [H]; 115.0
- carbamoyl: NC(=O)c1cccc(O)n1; NC(=O)c1cc[c]c(O)n1 + [H]; 115.4
- tert-butyl: CC(C)(C)c1cccc(O)n1; CC(C)(C)c1cc[c]c(O)n1 + [H]; 115.1
- methoxy: COc1cccc(O)n1; COc1cc[c]c(O)n1 + [H]; 116.4
- trifluoromethyl: Oc1cccc(C(F)(F)F)n1; Oc1[c]ccc(C(F)(F)F)n1 + [H]; 115.5
- phenyl: Oc1cccc(-c2ccccc2)n1; Oc1[c]ccc(-c2ccccc2)n1 + [H]; 115.2
- ethynyl: C#Cc1cccc(O)n1; C#Cc1cc[c]c(O)n1 + [H]; 115.2
- hydroxymethyl: OCc1cccc(O)n1; OCc1cc[c]c(O)n1 + [H]; 115.8
- benzyl: Oc1cccc(Cc2ccccc2)n1; Oc1[c]ccc(Cc2ccccc2)n1 + [H]; 115.2
- carboxy: O=C(O)c1cccc(O)n1; O=C(O)c1cc[c]c(O)n1 + [H]; 115.8
- fluoro: Oc1cccc(F)n1; Oc1[c]ccc(F)n1 + [H]; 116.4
- amino: Nc1cccc(O)n1; Nc1cc[c]c(O)n1 + [H]; 116.2
- cyclopropyl: Oc1cccc(C2CC2)n1; Oc1[c]ccc(C2CC2)n1 + [H]; 115.3
- dimethylamino: CN(C)c1cccc(O)n1; CN(C)c1cc[c]c(O)n1 + [H]; 116.2
- aminomethyl: NCc1cccc(O)n1; NCc1cc[c]c(O)n1 + [H]; 115.2
- bromo: Oc1cccc(Br)n1; Oc1[c]ccc(Br)n1 + [H]; 115.7
- isopropyl: CC(C)c1cccc(O)n1; CC(C)c1cc[c]c(O)n1 + [H]; 115.1
- mercapto: Oc1cccc(S)n1; Oc1[c]ccc(S)n1 + [H]; 115.8
- formyl: O=Cc1cccc(O)n1; O=Cc1cc[c]c(O)n1 + [H]; 115.2
- methylsulfonyl: CS(=O)(=O)c1cccc(O)n1; CS(=O)(=O)c1cc[c]c(O)n1 + [H]; 115.4
- H: Oc1ccccn1; Oc1[c]cccn1 + [H]; 114.8
- nitro: O=[N+]([O-])c1cccc(O)n1; O=[N+]([O-])c1cc[c]c(O)n1 + [H]; 115.9
- methylthio: CSc1cccc(O)n1; CSc1cc[c]c(O)n1 + [H]; 115.8
- acetyl: CC(=O)c1cccc(O)n1; CC(=O)c1cc[c]c(O)n1 + [H]; 115.1
- chloro: Oc1cccc(Cl)n1; Oc1[c]ccc(Cl)n1 + [H]; 115.9
- acetamido: CC(=O)Nc1cccc(O)n1; CC(=O)Nc1cc[c]c(O)n1 + [H]; 116.0